**Isomers (computed, gas phase, 298.15 K)**

C12H15NO (±0.01 eV)

isomer,relative enthalpy (eV)
C=CO[C@@H](N)/C=C/c1ccc(C)cc1,0.000
C=CO[C@@H](N)/C=C\c1ccc(C)cc1,0.045

C16H23N2O3PSi (±0.014 eV)

isomer,relative enthalpy (eV)
CP(C)C[Si](C)(C)c1cc2ncccc2c(OC/C=N/O)c1O,0.000
CP(C)C[Si](C)(C)c1cc2ncccc2c(OC/C=N\O)c1O,0.160

C8H8S2 (±0.02 eV)

isomer,relative enthalpy (eV)
C=CCC(=S)c1cccs1,0.839
S/C=C/c1cccc(S)c1,0.182
C#CCSCc1cccs1,1.748
S=C(S)Cc1ccccc1,0.000

C11H19NO (±0.01 eV)

isomer,relative enthalpy (eV)
C=C(CO/C=C/N(C)C)C1CCC1,0.000
C=C(CO/C=C\N(C)C)C1CCC1,0.003

C9H15FO (±0.009 eV)

isomer,relative enthalpy (eV)
CC(C)(C)C/C=C\C(=O)CF,0.086
CC(C)(C)C/C=C/C(=O)CF,0.000

C7H10FN (±0.008 eV)

isomer,relative enthalpy (eV)
C#CCCN(C)/C=C\F,0.012
C#CCCN(C)/C=C/F,0.000

C6H10O2S (±0.008 eV)

isomer,relative enthalpy (eV)
C=C(/C=C\CO)[S@@](C)=O,0.001
C=C(/C=C/CO)[S@@](C)=O,0.000

C9H15NO2 (±0.01 eV)

isomer,relative enthalpy (eV)
CC(=O)C/C=C/N(C)C[C@@H]1CO1,0.000
CC(=O)C/C=C\N(C)C[C@@H]1CO1,0.144